Conformers (calculated, gas phase, atoms numbered as in the SMILES, hydrogens last, ±0.004 eV)

CS(=O)(=O)CNS(=O)(=O)c1cccc(C=O)c1

conformer	shape	energy above the lowest (eV)
1	C1-S2-C5-N6 -67°; S2-C5-N6-S7 158°; C5-N6-S7-O8 -46°; N6-S7-C10-C11 -90°; C13-C14-C15-O16 0°	0.000
2	C1-S2-C5-N6 -69°; S2-C5-N6-S7 102°; C5-N6-S7-O8 -140°; N6-S7-C10-C11 -94°; C13-C14-C15-O16 1°	0.000
3	C1-S2-C5-N6 69°; S2-C5-N6-S7 -105°; C5-N6-S7-O8 11°; N6-S7-C10-C11 -91°; C13-C14-C15-O16 178°	0.007
4	C1-S2-C5-N6 -68°; S2-C5-N6-S7 158°; C5-N6-S7-O8 -48°; N6-S7-C10-C11 87°; C13-C14-C15-O16 -179°	0.009
5	C1-S2-C5-N6 -68°; S2-C5-N6-S7 104°; C5-N6-S7-O8 -13°; N6-S7-C10-C11 -96°; C13-C14-C15-O16 179°	0.019

CC(=O)C[C@H]1OCOO1

conformer	shape	energy above the lowest (eV)
1	C1-C2-C4-C5 154°; C2-C4-C5-O6 171°	0.000
2	C1-C2-C4-C5 -101°; C2-C4-C5-O6 65°	0.011
3	C1-C2-C4-C5 102°; C2-C4-C5-O6 177°	0.022
4	C1-C2-C4-C5 -99°; C2-C4-C5-O6 -64°	0.070

CN[C@H]1[C@H]([C@H](C)c2ccco2)CC[C@H]2SC[C@@H](C(F)F)[C@@H]12

conformer	shape	energy above the lowest (eV)
1	C1-N2-C3-C4 63°; C3-C4-C5-C6 -176°; C4-C5-C7-C8 -110°; C16-C17-C18-F19 -179°	0.000
2	C1-N2-C3-C4 65°; C3-C4-C5-C6 70°; C4-C5-C7-C8 -94°; C16-C17-C18-F19 -175°	0.016
3	C1-N2-C3-C4 64°; C3-C4-C5-C6 72°; C4-C5-C7-C8 100°; C16-C17-C18-F19 -177°	0.025
4	C1-N2-C3-C4 168°; C3-C4-C5-C6 -57°; C4-C5-C7-C8 -91°; C16-C17-C18-F19 -173°; N2 on C3 equatorial; C5 on C4 equatorial; S15 on C14 equatorial; C17 on C21 axial	0.093
5	C1-N2-C3-C4 71°; C3-C4-C5-C6 71°; C4-C5-C7-C8 -95°; C16-C17-C18-F19 -67°	0.124